Bonds broken and formed, computed (isolated molecules, 298.15 K, bond dissociation enthalpies in kcal/mol, ±0.5 kcal/mol)

C#Cc1c[nH]c(C)n1 + hydrogen bromide, Br -> Cc1nc(Br)c[nH]1 + acetylene, C#C: ΔH 13.1 kcal/mol
  broken: C-C in C#Cc1c[nH]c(C)n1 144.4, Br-H in hydrogen bromide, Br 87.2
  formed: C-Br in Cc1nc(Br)c[nH]1 85.3, C-H in acetylene, C#C 133.2